**Calculated bond dissociation enthalpy by substituent (gas phase, 298.15 K, from a machine-learned potential, ±2 kJ/mol)**

substituent     molecule                      product                               bond dissociation enthalpy (kJ/mol)
methylsulfonyl  CS(=O)(=O)CC(N)C[N+](=O)[O-]  CS(=O)(=O)C[CH]C[N+](=O)[O-] + [NH2]  352
bromo           NC(CBr)C[N+](=O)[O-]          [NH2] + O=[N+]([O-])C[CH]CBr          356
isopropyl       CC(C)CC(N)C[N+](=O)[O-]       CC(C)C[CH]C[N+](=O)[O-] + [NH2]       359
vinyl           C=CCC(N)C[N+](=O)[O-]         C=CC[CH]C[N+](=O)[O-] + [NH2]         361
acetoxy         CC(=O)OCC(N)C[N+](=O)[O-]     CC(=O)OC[CH]C[N+](=O)[O-] + [NH2]     364
ethynyl         C#CCC(N)C[N+](=O)[O-]         C#CC[CH]C[N+](=O)[O-] + [NH2]         364
methoxy         COCC(N)C[N+](=O)[O-]          COC[CH]C[N+](=O)[O-] + [NH2]          366
fluoro          NC(CF)C[N+](=O)[O-]           [NH2] + O=[N+]([O-])C[CH]CF           366

substituent      molecule                        product                                 bond dissociation enthalpy (kJ/mol)
acetyl           CC(=O)Oc1cccc(C(C)=O)c1         CC(=O)Oc1cc[c]c(C(C)=O)c1 + [H]         471
4-methoxyphenyl  COc1ccc(-c2cccc(OC(C)=O)c2)cc1  COc1ccc(-c2[c]ccc(OC(C)=O)c2)cc1 + [H]  474
ethyl            CCc1cccc(OC(C)=O)c1             CCc1[c]ccc(OC(C)=O)c1 + [H]             474
H                CC(=O)Oc1ccccc1                 CC(=O)Oc1cc[c]cc1 + [H]                 474
chloromethyl     CC(=O)Oc1cccc(CCl)c1            CC(=O)Oc1cc[c]c(CCl)c1 + [H]            476
ethynyl          C#Cc1cccc(OC(C)=O)c1            C#Cc1[c]ccc(OC(C)=O)c1 + [H]            480
bromo            CC(=O)Oc1cccc(Br)c1             CC(=O)Oc1cc[c]c(Br)c1 + [H]             480
trifluoromethyl  CC(=O)Oc1cccc(C(F)(F)F)c1       CC(=O)Oc1cc[c]c(C(F)(F)F)c1 + [H]       480

substituent  molecule                         product                                  bond dissociation enthalpy (kJ/mol)
vinyl        C=CC(NC(=O)c1ccccc1)SC           C=C[C](NC(=O)c1ccccc1)SC + [H]           343
amino        CSC(N)NC(=O)c1ccccc1             CS[C](N)NC(=O)c1ccccc1 + [H]             358
methylthio   CSC(NC(=O)c1ccccc1)SC            CS[C](NC(=O)c1ccccc1)SC + [H]            376
H            CSCNC(=O)c1ccccc1                CS[CH]NC(=O)c1ccccc1 + [H]               381
nitro        CSC(NC(=O)c1ccccc1)[N+](=O)[O-]  CS[C](NC(=O)c1ccccc1)[N+](=O)[O-] + [H]  382
bromo        CSC(Br)NC(=O)c1ccccc1            CS[C](Br)NC(=O)c1ccccc1 + [H]            396
methoxy      COC(NC(=O)c1ccccc1)SC            CO[C](NC(=O)c1ccccc1)SC + [H]            397
acetoxy      CSC(NC(=O)c1ccccc1)OC(C)=O       CS[C](NC(=O)c1ccccc1)OC(C)=O + [H]       399